**Conformers, computed (isolated molecules, atoms numbered as in the SMILES, hydrogens last, ±0.1 kcal/mol)**

COc1cocc1[N+](=O)[O-]:

conformer: shape, ΔE (kcal/mol)
1: C1-O2-C3-C4 0°; C6-C7-N8-O9 -180°, 0.00
2: C1-O2-C3-C4 -109°; C6-C7-N8-O9 -2°, 1.40

C[C@@]12C[C@@](N)(C#N)C[C@@](Cl)(C(F)F)C[C@@]1(C(F)(F)F)CC[C@@H]2CO:

1: C3-C4-N5-H30 -69°; C8-C9-C11-F12 179°; C14-C15-C16-F17 -78°; C21-C22-C23-O24 155°; C22-C23-O24-H44 172°, 0.00
2: C3-C4-N5-H30 -70°; C8-C9-C11-F12 64°; C14-C15-C16-F17 42°; C21-C22-C23-O24 58°; C22-C23-O24-H44 180°, 0.69
3: C3-C4-N5-H30 54°; C8-C9-C11-F12 64°; C14-C15-C16-F17 159°; C21-C22-C23-O24 154°; C22-C23-O24-H44 178°, 1.00
4: C3-C4-N5-H30 -69°; C8-C9-C11-F12 64°; C14-C15-C16-F17 -79°; C21-C22-C23-O24 56°; C22-C23-O24-H44 67°, 1.15
5: C3-C4-N5-H30 173°; C8-C9-C11-F12 178°; C14-C15-C16-F17 43°; C21-C22-C23-O24 62°; C22-C23-O24-H44 -73°, 2.17

C[C@@]12C[C@@](N)(C#N)C[C@@](Cl)(C(F)F)C[C@]1(C(F)(F)F)CC[C@@H]2CO:

1: C3-C4-N5-H30 -69°; C8-C9-C11-F12 -175°; C14-C15-C16-F17 -169°; C21-C22-C23-O24 -42°; C22-C23-O24-H44 180°, 0.00
2: C3-C4-N5-H30 -172°; C8-C9-C11-F12 -175°; C14-C15-C16-F17 -162°; C21-C22-C23-O24 -48°; C22-C23-O24-H44 -87°; hydrogen bond O24-H···N5 1.83 Å, 0.56
3: C3-C4-N5-H30 54°; C8-C9-C11-F12 -175°; C14-C15-C16-F17 -169°; C21-C22-C23-O24 65°; C22-C23-O24-H44 68°, 1.03
4: C3-C4-N5-H30 174°; C8-C9-C11-F12 -57°; C14-C15-C16-F17 -56°; C21-C22-C23-O24 66°; C22-C23-O24-H44 62°, 1.83
5: C3-C4-N5-H30 60°; C8-C9-C11-F12 58°; C14-C15-C16-F17 -55°; C21-C22-C23-O24 72°; C22-C23-O24-H44 -65°, 1.91